A molecule relaxed and distorted: calculated positions (pm); atoms in the order of the SMILES, hydrogens last

# C#C[C@@H]1CC[C@@H]1[S@](C)=O

Relaxed:
atom x y z
C1 -53.0 -124.6 -258.1
C2 16.6 -78.5 -171.0
C3 100.8 -25.3 -65.2
C4 156.6 -122.4 42.2
C5 137.7 -10.6 147.0
C6 39.5 59.1 50.6
S7 -129.6 11.9 94.5
C8 -211.4 119.8 -23.1
O9 -153.8 70.0 228.9
H10 -114.4 -165.7 -334.3
H11 182.5 32.0 -109.1
H12 256.6 -161.1 25.6
H13 87.6 -204.9 58.4
H14 97.9 -37.4 244.5
H15 227.6 49.1 160.0
H16 42.9 167.7 42.7
H17 -318.4 104.1 -11.9
H18 -185.6 222.5 2.4
H19 -179.8 94.2 -124.0

612 zJ higher:
atom x y z
C1 -65.5 -119.5 -251.7
C2 15.6 -76.9 -172.4
C3 97.9 -19.5 -80.8
C4 159.5 -128.1 46.2
C5 137.5 -23.1 136.7
C6 45.5 55.3 42.3
S7 -125.7 9.2 113.7
C8 -191.1 122.4 -29.1
O9 -166.2 67.4 234.4
H10 -107.7 -167.1 -336.8
H11 185.4 24.1 -117.8
H12 258.7 -157.4 38.7
H13 95.5 -197.7 53.9
H14 98.5 -17.0 228.0
H15 234.8 49.4 159.3
H16 49.9 172.1 21.3
H17 -306.6 101.0 7.3
H18 -183.2 226.6 12.1
H19 -176.4 99.7 -133.9